# Computed conformers (gas phase, atoms numbered as in the SMILES, hydrogens last, machine-learned potential, ±0.004 eV)

## O=C(Cc1cccs1)OCc1ccccc1

| conformer | shape | relative energy (eV) |
| --- | --- | --- |
| 1 | O1-C2-C3-C4 102°; C2-C3-C4-C5 -64°; O1-C2-O9-C10 -15°; C2-O9-C10-C11 -73°; O9-C10-C11-C12 -60° | 0.000 |
| 2 | O1-C2-C3-C4 -98°; C2-C3-C4-C5 44°; O1-C2-O9-C10 14°; C2-O9-C10-C11 75°; O9-C10-C11-C12 -110° | 0.003 |
| 3 | O1-C2-C3-C4 -97°; C2-C3-C4-C5 95°; O1-C2-O9-C10 1°; C2-O9-C10-C11 -86°; O9-C10-C11-C12 98° | 0.025 |
| 4 | O1-C2-C3-C4 -101°; C2-C3-C4-C5 95°; O1-C2-O9-C10 5°; C2-O9-C10-C11 172°; O9-C10-C11-C12 -46° | 0.031 |
| 5 | O1-C2-C3-C4 -103°; C2-C3-C4-C5 -99°; O1-C2-O9-C10 1°; C2-O9-C10-C11 -88°; O9-C10-C11-C12 -83° | 0.033 |

## C#CCCB[SiH3]

| conformer | shape | relative energy (eV) |
| --- | --- | --- |
| 1 | C2-C3-C4-B5 60°; C3-C4-B5-Si6 9° | 0.000 |
| 2 | C2-C3-C4-B5 179°; C3-C4-B5-Si6 -180° | 0.043 |
| 3 | C2-C3-C4-B5 180°; C3-C4-B5-Si6 0° | 0.045 |
| 4 | C2-C3-C4-B5 -64°; C3-C4-B5-Si6 162° | 0.048 |

## NC(=O)CO/C=C/Cc1ccccc1

| conformer | shape | relative energy (eV) |
| --- | --- | --- |
| 1 | H15-N1-C2-O3 -1°; N1-C2-C4-O5 -1°; C2-C4-O5-C6 -179°; C4-O5-C6-C7 0°; C6-C7-C8-C9 119° | 0.000 |
| 2 | H15-N1-C2-O3 -179°; N1-C2-C4-O5 -3°; C2-C4-O5-C6 180°; C4-O5-C6-C7 0°; C6-C7-C8-C9 117° | 0.003 |
| 3 | H15-N1-C2-O3 -180°; N1-C2-C4-O5 1°; C2-C4-O5-C6 -179°; C4-O5-C6-C7 -1°; C6-C7-C8-C9 0° | 0.004 |
| 4 | H15-N1-C2-O3 -170°; N1-C2-C4-O5 -22°; C2-C4-O5-C6 -77°; C4-O5-C6-C7 7°; C6-C7-C8-C9 -116° | 0.022 |